## Electron affinities of radicals (computed, gas phase, 298.15 K, ±0.02 eV)

radical,anion,electron affinity (eV)
CC1C[C](C(N)=O)CO1,CC1C[C-](C(N)=O)CO1,1.526
CC1CC(C([NH])=O)CO1,CC1CC(C([NH-])=O)CO1,3.045
CC1C[C](C=O)CO1,CC1C[C-](C=O)CO1,1.792
CC1CC([O])CO1,CC1CC([O-])CO1,2.121
CC1CC([S])CO1,CC1CC([S-])CO1,2.330
CC1CO[C](C#N)C1,CC1CO[C-](C#N)C1,0.997
CC1CO[C](C(=O)O)C1,CC1CO[C-](C(=O)O)C1,1.122